Calculated positions (Å) and forces (eV/Å, ±0.009), a distorted molecule. Atoms in the order of the SMILES, hydrogens last

C#C[C@H]1O[C@H]1c1ccc(C)cc1

Energy above the relaxed shape: 4.933 eV

atom  x (Å)   y (Å)   z (Å)   Fx (eV/Å)  Fy (eV/Å)  Fz (eV/Å)
C1    1.473   0.801   3.238   0.181      0.418      -0.518
C2    1.572   1.540   2.282   -0.496     -1.436     0.761
C3    1.684   2.343   1.098   -2.228     0.997      4.559
O4    2.421   1.946   0.115   3.361      -1.000     -4.279
C5    1.047   2.129   -0.163  -1.407     -3.424     0.670
C6    0.269   0.859   -0.313  -0.302     0.940      -3.587
C7    -0.942  0.873   -1.127  3.088      1.717      4.542
C8    -1.628  -0.279  -1.066  -4.238     -0.286     -3.267
C9    -1.326  -1.577  -0.940  9.582      -0.208     3.680
C10   -1.965  -2.836  -1.007  -3.943     7.989      -9.093
C11   0.118   -1.649  -0.520  -2.271     5.637      0.086
C12   0.828   -0.376  -0.200  2.191      -5.076     1.458
H13   1.443   0.130   4.058   -0.056     0.051      0.090
H14   1.726   3.327   1.385   0.576      2.668      0.518
H15   0.712   2.912   -0.758  -0.027     1.488      -0.912
H16   -1.390  1.858   -1.128  -0.528     -0.157     -0.944
H17   -2.545  -0.230  -1.574  -2.027     0.617      -0.310
H18   -2.809  -2.498  -1.762  0.099      -1.524     1.958
H19   -1.519  -3.457  -1.595  3.495      -3.646     -3.483
H20   -2.166  -3.279  -0.246  -3.140     -4.534     9.142
H21   0.670   -2.451  -0.216  0.963      -2.584     0.238
H22   1.927   -0.639  0.284   -2.871     1.353      -1.308